## Isomers (computed, gas phase, 298.15 K)

### C6H8O2 (±0.8 kJ/mol)

{"isomer": "C#CC/C=C\\COO", "enthalpy_above_the_lowest_of_these_kj_per_mol": 5}
{"isomer": "C#CC/C=C/COO", "enthalpy_above_the_lowest_of_these_kj_per_mol": 0}

### C3H6O2 (±0.6 kJ/mol)

{"isomer": "CC/C=[O+]/[O-]", "enthalpy_above_the_lowest_of_these_kj_per_mol": 15}
{"isomer": "CC/C=[O+]\\[O-]", "enthalpy_above_the_lowest_of_these_kj_per_mol": 0}

### C5H9N3S (±0.8 kJ/mol)

{"isomer": "CN[C@H]1NC[C@@H](C#N)S1", "enthalpy_above_the_lowest_of_these_kj_per_mol": 0}
{"isomer": "CN[C@H]1NC[C@H](C#N)S1", "enthalpy_above_the_lowest_of_these_kj_per_mol": 9}

### C17H20N4O (±1.3 kJ/mol)

{"isomer": "C(=C/[C@H]1CCCc2nonc2N1)/[C@@H]1CCc2cnccc2C1", "enthalpy_above_the_lowest_of_these_kj_per_mol": 7}
{"isomer": "C(=C/[C@H]1CCCc2nonc2N1)/[C@H]1CCc2cnccc2C1", "enthalpy_above_the_lowest_of_these_kj_per_mol": 9}
{"isomer": "C(=C\\[C@H]1CCCc2nonc2N1)/[C@H]1CCc2cnccc2C1", "enthalpy_above_the_lowest_of_these_kj_per_mol": 0}
{"isomer": "C(=C\\[C@H]1CCCc2nonc2N1)/[C@@H]1CCc2cnccc2C1", "enthalpy_above_the_lowest_of_these_kj_per_mol": 0}